Reaction thermochemistry, computed (isolated molecules, 298.15 K, ±0.6 to 1.2 kcal/mol)

reaction	type	ΔH (kcal/mol)	Gibbs energy of reaction (kcal/mol)
NC(Br)c1ccccc1 + O[N+](=O)[O-] (nitric acid) -> NC(Br)c1ccc([N+](=O)[O-])cc1 + O (water)	nitration of the aromatic ring with nitric acid	-29.8	-28.5
NC(Br)c1ccccc1 + O[N+](=O)[O-] (nitric acid) -> NC(Br)c1ccccc1[N+](=O)[O-] + O (water)	nitration of the aromatic ring with nitric acid	-26.4	-24.4
NC(Br)c1ccccc1 + N (ammonia) -> NC(N)c1ccccc1 + Br (hydrogen bromide)	exchange of bromine for amino	4.8	5.4
NC(Br)c1ccccc1 + C (methane) -> Cc1ccccc1 (toluene) + NCBr	exchange of groups with methane	3.8	1.0
NC(Br)c1ccccc1 + ClCl (chlorine) -> NC(Cl)(Br)c1ccccc1 + Cl (hydrogen chloride)	chlorination of a saturated carbon	-25.5	-24.5
NC(Br)c1ccccc1 + ClCl (chlorine) -> NC(Br)c1cccc(Cl)c1 + Cl (hydrogen chloride)	chlorination of the aromatic ring	-29.1	-28.5
NC(Br)c1ccccc1 + Cl (hydrogen chloride) -> NC(Cl)c1ccccc1 + Br (hydrogen bromide)	exchange of bromine for chlorine	2.3	2.3
NC(Br)c1ccccc1 + ClCl (chlorine) -> NC(Br)c1ccc(Cl)cc1 + Cl (hydrogen chloride)	chlorination of the aromatic ring	-29.1	-28.6
NC(Br)c1ccnnc1C=O + CN (methylamine) -> CN=Cc1nnccc1C(N)Br + O (water)	imine formation with methylamine	-7.9	-6.5
NC(Br)c1ccnnc1C=O + C (methane) -> Cc1ccnnc1C=O + NCBr	exchange of groups with methane	1.3	-1.4
NC(Br)c1ccnnc1C=O + ClCl (chlorine) -> NC(Br)c1cc(Cl)nnc1C=O + Cl (hydrogen chloride)	chlorination of the aromatic ring	-28.7	-28.0
NC(Br)c1ccnnc1C=O + O (water) -> NC(Br)c1ccnnc1C(O)O	hydration of the carbonyl group	-8.0	3.4
NC(Br)c1ccnnc1C=O + C#N (hydrogen cyanide) -> N#CC(O)c1nnccc1C(N)Br	addition of hydrogen cyanide to the carbonyl group	-13.1	-1.8
NC(Br)c1ccnnc1C=O + ClCl (chlorine) -> NC(Br)c1c(Cl)cnnc1C=O + Cl (hydrogen chloride)	chlorination of the aromatic ring	-26.6	-25.9
NC(Br)c1ccnnc1C=O + N (ammonia) -> NC(N)c1ccnnc1C=O + Br (hydrogen bromide)	exchange of bromine for amino	2.5	3.3
NC(Br)c1ccnnc1C=O + Cl (hydrogen chloride) -> NC(Cl)c1ccnnc1C=O + Br (hydrogen bromide)	exchange of bromine for chlorine	2.6	2.5
NC(C(=NO)S(=O)(=O)Nc1cccnc1)C1CCCCOC1 + ClCl (chlorine) -> NC(C(=NO)S(=O)(=O)Nc1cncc(Cl)c1)C1CCCCOC1 + Cl (hydrogen chloride)	chlorination of the aromatic ring	-26.7	-26.4
NC(C(=NO)S(=O)(=O)Nc1cccnc1)C1CCCCOC1 + C (methane) -> CC1CCCCOC1 + NCC(=NO)S(=O)(=O)Nc1cccnc1	exchange of groups with methane	9.2	4.3
NC(C(=NO)S(=O)(=O)Nc1cccnc1)C1CCCCOC1 + ClCl (chlorine) -> NC(C(=NO)S(=O)(=O)Nc1cccnc1Cl)C1CCCCOC1 + Cl (hydrogen chloride)	chlorination of the aromatic ring	-28.4	-27.7
NC(C(=NO)S(=O)(=O)Nc1cccnc1)C1CCCCOC1 + O[N+](=O)[O-] (nitric acid) -> NC(C(=NO)S(=O)(=O)Nc1cccnc1[N+](=O)[O-])C1CCCCOC1 + O (water)	nitration of the aromatic ring with nitric acid	-26.6	-24.6
NC(C(=NO)S(=O)(=O)Nc1cccnc1)C1CCCCOC1 + [H][H] (hydrogen) -> NC(C1CCCCOC1)C(NO)S(=O)(=O)Nc1cccnc1	hydrogenation of the C=N bond	-14.1	-6.2
NC(C(=NO)S(=O)(=O)Nc1cccnc1)C1CCCCOC1 + ClCl (chlorine) -> NC(C(=NO)S(=O)(=O)Nc1cccnc1)C1CCCC(Cl)OC1 + Cl (hydrogen chloride)	chlorination of a saturated carbon	-30.0	-29.7
NC(C(=NO)S(=O)(=O)Nc1cccnc1)C1CCCCOC1 + C (methane) -> CC(N)C1CCCCOC1 + O=S(=O)(C=NO)Nc1cccnc1	exchange of groups with methane	13.3	8.5
NC(C(=NO)S(=O)(=O)Nc1cccnc1)C1CCCCOC1 + ClCl (chlorine) -> NC(Cl)(C(=NO)S(=O)(=O)Nc1cccnc1)C1CCCCOC1 + Cl (hydrogen chloride)	chlorination of a saturated carbon	-27.4	-26.9
NC(C12CCCC1NCN2)S(N)(=O)=O + C (methane) -> CC12CCCC1NCN2 + NCS(N)(=O)=O	exchange of groups with methane	6.5	3.3
NC(C12CCCC1NCN2)S(N)(=O)=O + ClCl (chlorine) -> NC(C12CCCC1(Cl)NCN2)S(N)(=O)=O + Cl (hydrogen chloride)	chlorination of a saturated carbon	-28.6	-27.5
NC(C12CCCC1NCN2)S(N)(=O)=O + ClCl (chlorine) -> NC(C12CCCC1NC(Cl)N2)S(N)(=O)=O + Cl (hydrogen chloride)	chlorination of a saturated carbon	-39.1	-39.2